Computed positions (Å), relaxed positions (Å), forces (eV/Å, ±0.009) and work on the way back, half of force times distance (eV), distorted molecules. Atoms in the order of the SMILES, hydrogens last

FC(F)C[C@@H](F)c1ccco1:

18
positions, relaxed positions, forces, work
F 0.412 3.281 -0.875 0.424 3.281 -0.880 0.628 0.675 0.313 0.003
C -0.052 2.363 -1.722 -0.077 2.337 -1.725 -2.503 -1.683 0.110 0.053
F 0.501 2.507 -2.932 0.541 2.506 -2.922 0.728 0.315 -0.434 0.012
C 0.233 0.943 -1.196 0.226 0.963 -1.193 0.200 1.232 0.523 0.012
C -0.418 0.721 0.185 -0.423 0.727 0.155 0.196 0.967 -0.178 0.005
F -1.809 0.895 0.027 -1.806 0.886 -0.009 0.297 -0.149 0.006 0.001
C -0.128 -0.606 0.753 -0.138 -0.612 0.712 -1.179 0.656 -4.497 0.096
C 0.214 -1.014 1.919 0.233 -1.028 1.949 1.735 -1.064 6.001 0.114
C 0.359 -2.459 1.923 0.342 -2.452 1.877 -1.388 1.588 -4.708 0.126
C 0.040 -2.771 0.579 0.026 -2.785 0.602 0.747 -0.508 2.783 0.030
O -0.233 -1.691 -0.137 -0.266 -1.678 -0.127 -0.195 1.397 0.377 0.014
H -1.154 2.531 -1.858 -1.138 2.538 -1.856 0.948 -0.050 0.264 0.008
H -0.134 0.238 -1.932 -0.131 0.221 -1.905 0.013 -0.201 0.070 0.003
H 1.327 0.886 -1.103 1.308 0.865 -1.102 -0.310 -0.276 -0.017 0.006
H -0.103 1.512 0.916 -0.105 1.478 0.876 -0.144 -0.741 -0.693 0.027
H 0.400 -0.378 2.835 0.404 -0.396 2.803 -0.366 -0.741 -1.447 0.029
H 0.615 -3.123 2.660 0.615 -3.132 2.665 0.521 -1.206 1.618 0.009
H -0.043 -3.704 0.064 -0.037 -3.721 0.079 0.072 -0.211 -0.092 0.001

Sum of the work: 0.550 eV. Energy above the relaxed shape: 0.546 eV

C[Si](C)(C)/C=C\c1ccncc1:

27
positions, relaxed positions, forces, work
C -2.041 1.761 0.454 -2.032 1.778 0.443 0.276 1.111 -0.661 0.014
Si -1.617 -0.047 0.400 -1.628 -0.048 0.387 -1.001 -0.198 -1.017 0.012
C -0.477 -0.504 1.729 -0.463 -0.508 1.770 1.499 -0.932 1.865 0.051
C -3.232 -1.021 0.611 -3.221 -1.003 0.600 -0.094 1.569 -0.257 0.015
C -0.978 -0.547 -1.302 -0.984 -0.572 -1.297 0.182 -0.074 0.211 0.001
C 0.280 -0.682 -1.775 0.264 -0.677 -1.782 -1.231 -0.481 -0.852 0.012
C 1.501 -0.235 -1.172 1.499 -0.222 -1.119 1.889 0.782 1.812 0.051
C 2.669 -1.060 -1.078 2.636 -1.029 -1.100 -2.235 1.162 -1.030 0.066
C 3.785 -0.546 -0.468 3.782 -0.575 -0.461 0.641 -2.189 -0.099 0.030
N 3.841 0.623 0.135 3.881 0.618 0.133 1.666 0.058 0.657 0.033
C 2.787 1.390 0.136 2.797 1.398 0.088 -1.301 0.491 -1.180 0.024
C 1.605 1.024 -0.543 1.601 1.030 -0.516 -0.692 0.280 0.256 0.006
H -2.699 2.077 -0.395 -2.688 2.060 -0.383 0.444 -0.375 0.701 0.010
H -2.549 2.008 1.389 -2.553 2.011 1.374 -0.024 0.020 -0.046 0.000
H -1.133 2.413 0.388 -1.144 2.408 0.396 -0.682 -0.530 0.125 0.006
H 0.476 0.070 1.745 0.470 0.052 1.746 -0.579 -0.396 -0.189 0.005
H -0.936 -0.303 2.724 -0.947 -0.316 2.731 0.088 -0.090 -0.593 -0.002
H -0.201 -1.605 1.756 -0.218 -1.570 1.728 -0.348 1.258 -0.244 0.028
H -3.677 -0.767 1.584 -3.696 -0.764 1.553 -0.011 -0.059 -0.316 0.005
H -3.042 -2.064 0.595 -3.042 -2.078 0.577 0.068 -1.031 -0.105 0.008
H -3.943 -0.746 -0.204 -3.931 -0.766 -0.195 0.411 -0.285 0.636 0.008
H -1.760 -0.946 -1.951 -1.756 -0.960 -1.960 0.144 0.034 -0.008 0.000
H 0.399 -1.193 -2.728 0.420 -1.153 -2.746 0.056 0.015 0.001 0.001
H 2.582 -2.010 -1.578 2.626 -2.004 -1.566 0.561 -0.294 0.163 0.012
H 4.646 -1.245 -0.432 4.667 -1.197 -0.424 -0.237 0.961 0.159 0.021
H 2.918 2.384 0.556 2.893 2.369 0.557 -0.267 -0.220 0.154 0.005
H 0.736 1.717 -0.537 0.768 1.717 -0.537 0.777 -0.586 -0.143 0.012

Sum of the work: 0.435 eV. Energy above the relaxed shape: 0.436 eV